Proton affinities, calculated (gas phase, 298.15 K, ±0.5 kcal/mol):

CN(C)C(C)(C)CC(=O)O

| ion formed | atom | proton affinity (kcal/mol) |
| --- | --- | --- |
| C[NH+](C)C(C)(C)CC(=O)O | N | 235.9 |

CN(C)C(C)(C)CC(F)(F)F

| ion formed | atom | proton affinity (kcal/mol) |
| --- | --- | --- |
| C[NH+](C)C(C)(C)CC(F)(F)F | N | 229.8 |